Distorted molecules, calculated positions (Å) and forces (kcal/mol/Å, ±0.2). Atoms in the order of the SMILES, hydrogens last

## O=C(O)CC(=O)C(=O)c1ccc([N+](=O)[O-])cc1

Energy above the relaxed shape: 58.8 kcal/mol

24
positions, forces
O -2.803 0.667 -0.224 3.4 -18.9 6.3
C -3.418 -0.368 -0.178 -39.3 -18.3 -17.4
O -4.714 -0.488 -0.600 -6.9 68.4 -26.4
C -2.972 -1.782 0.284 91.1 70.4 -92.2
C -1.487 -1.582 0.601 -11.5 -16.6 78.4
O -1.065 -1.812 1.746 -8.0 10.4 -51.4
C -0.586 -1.166 -0.568 48.2 103.1 280.9
O -0.831 -1.636 -1.528 -48.7 -112.1 -274.0
C 0.578 -0.318 -0.172 6.7 -3.1 -64.7
C 0.650 0.444 0.939 77.1 22.5 -2.8
C 1.838 1.237 1.108 -39.1 55.2 49.7
C 2.758 1.398 0.074 -2.7 -12.3 75.5
N 3.942 2.254 0.357 20.6 4.8 -20.5
O 4.833 2.242 -0.546 -37.1 7.6 49.4
O 3.959 2.902 1.424 6.6 -22.5 -45.7
C 2.700 0.492 -0.953 74.3 56.2 -61.4
C 1.589 -0.199 -1.150 -58.8 -91.5 -67.1
H -5.010 0.433 -1.022 24.4 -63.5 33.8
H -3.475 -2.091 1.067 -55.9 -32.5 89.9
H -3.027 -2.497 -0.526 -8.8 2.6 -7.8
H -0.032 0.349 1.697 -34.4 1.9 39.0
H 1.873 1.936 2.073 4.6 -40.2 -54.5
H 3.482 0.603 -1.743 -16.9 -10.2 17.6
H 1.437 -0.845 -2.179 11.2 38.6 65.4

## C[S@](=O)C=C=CCC(C)(C)C

Energy above the relaxed shape: 80.0 kcal/mol

27
positions, forces
C 0.514 3.201 -2.322 -0.2 0.4 0.3
S -0.402 1.774 -2.922 0.5 -0.7 -1.0
O -1.104 2.228 -4.143 -0.2 0.1 -0.2
C -1.600 1.770 -1.597 -0.4 -1.0 1.5
C -1.653 0.754 -0.777 1.0 2.0 1.0
C -1.641 -0.278 0.025 5.5 -9.3 0.9
C -0.822 -0.350 1.285 -61.6 3.1 33.6
C 0.106 -1.442 1.498 179.5 100.9 -190.1
C -0.024 -2.690 0.797 -43.9 -55.0 25.6
C 1.394 -0.735 0.166 -11.0 -5.9 9.6
C 1.064 -1.315 2.566 -17.0 -19.4 69.1
H 0.974 2.956 -1.367 0.1 -0.1 0.0
H -0.171 4.042 -2.228 0.1 -0.2 -0.1
H 1.275 3.420 -3.069 -0.2 -0.3 0.2
H -2.277 2.617 -1.575 0.1 0.3 0.5
H -2.254 -1.133 -0.240 0.0 0.4 0.1
H -1.464 -0.704 2.096 -37.0 24.8 8.8
H -0.484 0.653 1.551 9.0 -8.4 1.4
H -0.441 -2.715 -0.209 0.3 12.0 4.2
H -0.773 -3.079 1.489 -14.5 -41.1 -8.7
H 0.833 -3.364 0.817 1.2 9.1 5.2
H 2.271 -1.381 0.106 -2.7 -5.3 5.7
H 1.732 0.265 0.445 -4.3 0.7 6.4
H 0.948 -0.677 -0.827 -5.6 -2.5 2.2
H 0.385 -1.723 3.316 15.9 -2.4 41.2
H 1.359 -0.314 2.883 -7.5 0.0 -8.3
H 1.958 -1.939 2.546 -7.1 -1.9 -9.5